Computed proton affinities (gas phase, 298.15 K, ±1.8 kJ/mol):

O=C(CCO)SCBr:

| ion formed | atom | proton affinity (kJ/mol) |
| --- | --- | --- |
| OCCC(=[OH+])SCBr | O | 855.3 |
| O=C(CCO)[SH+]CBr | S | 781.2 |

O=C(CF)SCCl:

| ion formed | atom | proton affinity (kJ/mol) |
| --- | --- | --- |
| [OH+]=C(CF)SCCl | O | 788.0 |
| O=C(CF)[SH+]CCl | S | 741.3 |

C#CCCC(N)=S:

| ion formed | atom | proton affinity (kJ/mol) |
| --- | --- | --- |
| C#CCCC(N)=[SH+] | S | 895.4 |

C=CCC(N)=S:

| ion formed | atom | proton affinity (kJ/mol) |
| --- | --- | --- |
| C=CCC(N)=[SH+] | S | 894.8 |

CC(=O)CC(N)=S:

| ion formed | atom | proton affinity (kJ/mol) |
| --- | --- | --- |
| CC(=O)CC(N)=[SH+] | S | 893.6 |

CC(=O)NCC(N)=S:

| ion formed | atom | proton affinity (kJ/mol) |
| --- | --- | --- |
| CC(=O)NCC(N)=[SH+] | S | 899.0 |
| CC(=[OH+])NCC(N)=S | O | 898.4 |